# Calculated reaction enthalpies from bond strengths (isolated molecules, 298.15 K, bond dissociation enthalpies in kJ/mol, ±2 kJ/mol)

CC(=O)NCN(C)C(=O)CC(C)C + hydrogen fluoride, F -> CC(C)CF + CC(=O)NCN(C)C=O
Broken: C-C in CC(=O)NCN(C)C(=O)CC(C)C 366, F-H in hydrogen fluoride, F 570
Formed: C-F in CC(C)CF 474, C-H in CC(=O)NCN(C)C=O 399
ΔH = 936 - 873 = 63 kJ/mol

CC(=O)NCN(C)C(=O)CC(N)=O + methane, C -> acetamide, CC(N)=O + CC(=O)NCN(C)C(C)=O
Broken: C-C in CC(=O)NCN(C)C(=O)CC(N)=O 356, C-H in methane, C 438
Formed: C-C in acetamide, CC(N)=O 367, C-H in CC(=O)NCN(C)C(C)=O 413
ΔH = 794 - 780 = 14 kJ/mol